Geometry (computed, gas phase, Å, at the energy minimum)

C#CCC/C=C/C=O, C7H8O

16
C#CCC/C=C/C=O
C -2.7285 0.4081 -1.5733
C -1.7841 -0.3288 -1.4420
C -0.6137 -1.1880 -1.2741
C 0.6567 -0.3870 -0.9490
C 0.5324 0.3685 0.3314
C 1.3446 0.2291 1.3850
C 1.1209 1.0142 2.6028
O 1.8096 0.9387 3.5963
H -3.5697 1.0438 -1.6962
H -0.8060 -1.9066 -0.4765
H -0.4555 -1.7576 -2.1899
H 1.5063 -1.0675 -0.8982
H 0.8397 0.3150 -1.7651
H -0.2932 1.0714 0.4002
H 2.1835 -0.4558 1.3853
H 0.2569 1.7024 2.5634

Rotational constants (GHz): 5.027, 0.807, 0.724

C#CCC/C=C\C=O, C7H8O

16
C#CCC/C=C\C=O
C 0.5874 2.3886 0.7144
C -0.1260 1.4851 1.0711
C -0.9546 0.3490 1.4660
C -0.5181 -0.9473 0.7601
C -0.7656 -0.8775 -0.7145
C 0.1386 -0.6620 -1.6803
C 1.5756 -0.4606 -1.4551
O 2.3542 -0.2489 -2.3616
H 1.2067 3.1935 0.4048
H -0.8895 0.2116 2.5453
H -1.9989 0.5637 1.2328
H 0.5280 -1.1383 0.9865
H -1.0973 -1.7725 1.1763
H -1.8040 -0.9754 -1.0138
H -0.1713 -0.6099 -2.7159
H 1.9347 -0.4991 -0.4161

Rotational constants (GHz): 2.895, 1.422, 1.053

C#CCC/C=C/Cc1ccccc1, C13H14

27
C#CCC/C=C/Cc1ccccc1
C -2.1801 -1.0161 1.9781
C -1.2051 -1.6232 2.3449
C 0.0070 -2.3123 2.7826
C 1.2598 -1.4353 2.6242
C 1.5409 -1.1101 1.1922
C 1.4490 0.1099 0.6642
C 1.6685 0.4213 -0.7844
C 0.4180 0.9315 -1.4659
C -0.7989 0.2682 -1.2994
C -1.9434 0.7167 -1.9474
C -1.8910 1.8399 -2.7674
C -0.6858 2.5112 -2.9329
C 0.4593 2.0579 -2.2848
H -3.0389 -0.4819 1.6558
H -0.1062 -2.6071 3.8264
H 0.1262 -3.2301 2.2037
H 1.1276 -0.5153 3.1940
H 2.1038 -1.9751 3.0588
H 1.8030 -1.9438 0.5453
H 1.1625 0.9410 1.3018
H 2.4536 1.1730 -0.8903
H 2.0196 -0.4797 -1.2932
H -0.8500 -0.5935 -0.6465
H -2.8780 0.1900 -1.8107
H -2.7819 2.1898 -3.2693
H -0.6353 3.3878 -3.5637
H 1.3957 2.5853 -2.4162

Rotational constants (GHz): 1.470, 0.440, 0.352